**Electron affinities of radicals (calculated, isolated molecules, 298.15 K, from a machine-learned potential, ±0.5 kcal/mol)**

radical         anion            electron affinity (kcal/mol)
O=C[C]1CCCCC1O  O=C[C-]1CCCCC1O  48.7
[O]C1CCCCC1C=O  O=CC1CCCCC1[O-]  55.6